Proton affinities of O=[N+]([O-])c1[nH]nnc1Br (calculated, isolated molecules, 298.15 K, from a machine-learned potential, ±0.02 eV)

ion formed: atom; proton affinity (eV)
- O=[N+]([O-])c1[nH]n[nH+]c1Br: N; 8.532
- O=[N+]([O-])c1[nH][nH+]nc1Br: N; 7.943